# Conformers, computed (isolated molecules, atoms numbered as in the SMILES, hydrogens last, ±0.1 kcal/mol)

## CC/C(CC(C)=O)=N\C

| conformer | shape | energy above the lowest (kcal/mol) |
| --- | --- | --- |
| 1 | C1-C2-C3-C4 85°; C2-C3-C4-C5 83°; C3-C4-C5-C6 87° | 0.00 |
| 2 | C1-C2-C3-C4 -102°; C2-C3-C4-C5 67°; C3-C4-C5-C6 82° | 0.29 |
| 3 | C1-C2-C3-C4 74°; C2-C3-C4-C5 -102°; C3-C4-C5-C6 -82° | 0.82 |
| 4 | C1-C2-C3-C4 -86°; C2-C3-C4-C5 -74°; C3-C4-C5-C6 -170° | 0.92 |

## CC/C(CC(N)=O)=N/C

| conformer | shape | energy above the lowest (kcal/mol) |
| --- | --- | --- |
| 1 | C1-C2-C3-C4 174°; C2-C3-C4-C5 -86°; C3-C4-C5-N6 -21°; C4-C5-N6-H17 179° | 0.00 |
| 2 | C1-C2-C3-C4 62°; C2-C3-C4-C5 -99°; C3-C4-C5-N6 -15°; C4-C5-N6-H17 -180° | 0.38 |
| 3 | C1-C2-C3-C4 -74°; C2-C3-C4-C5 -104°; C3-C4-C5-N6 3°; C4-C5-N6-H17 -176° | 0.46 |
| 4 | C1-C2-C3-C4 -77°; C2-C3-C4-C5 -87°; C3-C4-C5-N6 -19°; C4-C5-N6-H17 180° | 0.53 |
| 5 | C1-C2-C3-C4 79°; C2-C3-C4-C5 81°; C3-C4-C5-N6 77°; C4-C5-N6-H17 -13° | 1.16 |

## CC/C(CC(N)=O)=N\C

| conformer | shape | energy above the lowest (kcal/mol) |
| --- | --- | --- |
| 1 | C1-C2-C3-C4 -71°; C2-C3-C4-C5 107°; C3-C4-C5-N6 60°; C4-C5-N6-H17 -17°; hydrogen bond N6-H···N8 2.20 Å | 0.00 |
| 2 | C1-C2-C3-C4 -87°; C2-C3-C4-C5 158°; C3-C4-C5-N6 30°; C4-C5-N6-H17 -17°; hydrogen bond N6-H···N8 1.95 Å | 0.08 |
| 3 | C1-C2-C3-C4 -72°; C2-C3-C4-C5 109°; C3-C4-C5-N6 61°; C4-C5-N6-H17 -18°; hydrogen bond N6-H···N8 2.19 Å | 0.11 |
| 4 | C1-C2-C3-C4 -82°; C2-C3-C4-C5 143°; C3-C4-C5-N6 43°; C4-C5-N6-H17 -174°; hydrogen bond N6-H···N8 1.99 Å | 0.12 |
| 5 | C1-C2-C3-C4 83°; C2-C3-C4-C5 96°; C3-C4-C5-N6 63°; C4-C5-N6-H17 -172° | 0.39 |

## CC/C(CCC(C)=O)=N\C

| conformer | shape | energy above the lowest (kcal/mol) |
| --- | --- | --- |
| 1 | C1-C2-C3-C4 87°; C2-C3-C4-C5 -168°; C3-C4-C5-C6 64°; C4-C5-C6-C7 -149° | 0.00 |
| 2 | C1-C2-C3-C4 87°; C2-C3-C4-C5 -165°; C3-C4-C5-C6 65°; C4-C5-C6-C7 -153° | 0.04 |
| 3 | C1-C2-C3-C4 88°; C2-C3-C4-C5 -176°; C3-C4-C5-C6 -68°; C4-C5-C6-C7 146° | 0.33 |
| 4 | C1-C2-C3-C4 58°; C2-C3-C4-C5 168°; C3-C4-C5-C6 -63°; C4-C5-C6-C7 149° | 1.03 |
| 5 | C1-C2-C3-C4 88°; C2-C3-C4-C5 -173°; C3-C4-C5-C6 178°; C4-C5-C6-C7 178° | 1.78 |